Tautomeric equilibria, calculated (gas phase, 298.15 K, ±3 kJ/mol):

tautomer A: tautomer B | ΔH (A to B) (kJ/mol) | ΔG (A to B) (kJ/mol) | B at equilibrium (%)
- OC1=C(Br)C(CF)CO1: O=C1OCC(CF)C1Br | -92 | -89 | >99
- OC1=C(S)C(Cc2ccccc2)CO1: O=C1OCC(Cc2ccccc2)C1S | -80 | -79 | >99
- OC1OCC(Cc2ccccc2)C1=S: O=C1OCC(Cc2ccccc2)C1S | -100 | -100 | >99
- OC1OCC(Cc2ccccc2)=C1S: O=C1OCC(Cc2ccccc2)C1S | -84 | -81 | >99
- OC1=C(C2CCC2)C(F)CO1: O=C1OCC(F)C1C1CCC1 | -81 | -78 | >99
- OC1=C(c2ccco2)C(OC(F)(F)F)CO1: O=C1OCC(OC(F)(F)F)C1c1ccco1 | -50 | -50 | >99
- OC1=C(C(F)(F)F)C(S)CO1: O=C1OCC(S)C1C(F)(F)F | -76 | -76 | >99
- O=[N+]([O-])C1COC(O)=C1CCO: O=C1OCC([N+](=O)[O-])C1CCO | -67 | -68 | >99
- [O-][N+](O)=C1COC(O)=C1CCO: O=C1OCC([N+](=O)[O-])C1CCO | -99 | -98 | >99
- O=C1OCC(=[N+]([O-])O)C1CCO: O=C1OCC([N+](=O)[O-])C1CCO | -43 | -44 | >99
- OC1=C([SiH3])C(c2ccc(C(F)(F)F)cc2)CO1: O=C1OCC(c2ccc(C(F)(F)F)cc2)C1[SiH3] | -75 | -75 | >99
- O=[N+]([O-])c1ccc(C2COC(O)=C2CCl)cc1: O=C1OCC(c2ccc([N+](=O)[O-])cc2)C1CCl | -85 | -81 | >99
- OC1=C(C(F)(F)F)C(c2ccccc2)CO1: O=C1OCC(c2ccccc2)C1C(F)(F)F | -80 | -79 | >99
- OC1=C(CF)C(c2ccccc2)CO1: O=C1OCC(c2ccccc2)C1CF | -91 | -87 | >99
- O=C1OCC(c2ccco2)C1=[N+]([O-])O: O=C1OCC(c2ccco2)C1[N+](=O)[O-] | -24 | -26 | >99
- O=[N+]([O-])C1=C(O)OCC1c1ccco1: O=C1OCC(c2ccco2)C1[N+](=O)[O-] | -42 | -45 | >99
- OC1=C(c2ccco2)C(c2ccco2)CO1: O=C1OCC(c2ccco2)C1c1ccco1 | -67 | -67 | >99